# Conformers of N#Cc1ccccc1Cc1ccccc1 (computed, gas phase, atoms numbered as in the SMILES, hydrogens last, ±0.004 eV)

| conformer | shape | ΔE (eV) |
| --- | --- | --- |
| 1 | C7-C8-C9-C10 -98°; C8-C9-C10-C11 69° | 0.000 |
| 2 | C7-C8-C9-C10 85°; C8-C9-C10-C11 -88° | 0.003 |
| 3 | C7-C8-C9-C10 -22°; C8-C9-C10-C11 103° | 0.013 |
| 4 | C7-C8-C9-C10 -86°; C8-C9-C10-C11 172° | 0.042 |